A relaxed molecule, computed positions (Å). Atoms in no particular order

26
C9H13NO3
C -0.694 1.876 -0.178
C -0.031 -4.181 -1.078
H 1.201 0.088 -2.316
H -0.587 -3.007 0.573
H -0.053 -1.687 -2.128
C 1.058 0.894 -1.603
H -1.716 -2.973 -0.752
H 1.024 1.828 -2.160
N -0.198 0.731 -0.895
C -0.647 -0.484 -0.453
H -0.614 4.009 3.626
H -1.761 1.774 -0.004
H 1.906 0.923 -0.916
H -0.525 2.777 -0.766
O -0.597 3.007 1.878
O -1.552 -0.565 0.362
O 0.946 1.407 1.534
H -0.037 2.324 3.756
C -0.008 2.041 1.165
C -0.654 -2.985 -0.513
C 0.498 -5.152 -1.559
C 0.007 -1.717 -1.040
H 1.019 3.565 3.057
H 1.068 -1.715 -0.785
C -0.011 3.236 3.166
H 0.957 -6.014 -1.972

Bonds of each atom but hydrogen, with their lengths:
C1: N9 1.439, H12 1.086, H14 1.089, C19 1.517
C2: C20 1.462, C21 1.206
C6: H3 1.086, H8 1.088, N9 1.451, H13 1.092
N9: C1 1.439, C6 1.451, C10 1.369
C10: N9 1.369, O16 1.221, C22 1.514
O15: C19 1.337, C25 1.433
O16: C10 1.221
O17: C19 1.203
C19: C1 1.517, O15 1.337, O17 1.203
C20: C2 1.462, H4 1.088, H7 1.089, C22 1.524
C21: C2 1.206, H26 1.060
C22: H5 1.090, C10 1.514, C20 1.524, H24 1.091
C25: H11 1.083, O15 1.433, H18 1.087, H23 1.087

Double bonds: C10=O16, O17=C19
Triple bond: C2#C21

SMILES: C#CCCC(=O)N(C)CC(=O)OC

Atoms in the order of the SMILES: C21, C2, C20, C22, C10, O16, N9, C6, C1, C19, O17, O15, C25